## Reaction thermochemistry, calculated (gas phase, 298.15 K, ±3 kJ/mol)

| reaction | ΔH (kJ/mol) | ΔG (kJ/mol) | log10 K |
| --- | --- | --- | --- |
| CC(C)CC(C)[N+](=O)[O-] + ClCl (chlorine) → CC(CCl)CC(C)[N+](=O)[O-] + Cl (hydrogen chloride) | -123 | -119 | 20.9 |